## Computed electron affinities of radicals (isolated molecules, 298.15 K, ±0.02 eV)

radical	anion	electron affinity (eV)
O=C(Cl)[CH]CC(=O)[N+](=O)[O-]	O=C(Cl)[CH-]CC(=O)[N+](=O)[O-]	3.134
O=C(Cl)C[CH]C(=O)[N+](=O)[O-]	O=C(Cl)C[CH-]C(=O)[N+](=O)[O-]	3.405
[CH2]C(=O)C1CC(C2CC2)OC1=O	[CH2-]C(=O)C1CC(C2CC2)OC1=O	2.304
CC(=O)[C]1CC(C2CC2)OC1=O	CC(=O)[C-]1CC(C2CC2)OC1=O	2.792
COC(=O)[CH]CCCC(N)=O	COC(=O)[CH-]CCCC(N)=O	2.227
COC(=O)CCC[CH]C(N)=O	COC(=O)CCC[CH-]C(N)=O	1.604
COC(=O)CCCCC([NH])=O	COC(=O)CCCCC([NH-])=O	2.975
[C]#CC(Br)CCOc1ccccc1	[C-]#CC(Br)CCOc1ccccc1	3.739
Cc1oc(C([NH])=O)cc1C(C)(C)C	Cc1oc(C([NH-])=O)cc1C(C)(C)C	2.918
[O]C(=O)CC=S	O=C([O-])CC=S	3.976
O=C(O)[CH]C=S	O=C(O)[CH-]C=S	2.977